Calculated proton affinities (gas phase, 298.15 K, machine-learned potential, ±0.02 eV)

CCCNC(=O)CC(=O)OO:

| ion formed | atom | proton affinity (eV) |
| --- | --- | --- |
| CCCNC(=[OH+])CC(=O)OO | O | 9.206 |

CC(C)(C)CP:

| ion formed | atom | proton affinity (eV) |
| --- | --- | --- |
| CC(C)(C)C[PH3+] | P | 9.112 |

O=C1C=CCC(Cl)C1:

| ion formed | atom | proton affinity (eV) |
| --- | --- | --- |
| [OH+]=C1C=CCC(Cl)C1 | O | 8.716 |

COC(=N)CC(N)=O:

| ion formed | atom | proton affinity (eV) |
| --- | --- | --- |
| COC(=[NH2+])CC(N)=O | N | 9.983 |
| COC(=N)CC(N)=[OH+] | O | 9.184 |

OB(O)CO[SiH3]:

| ion formed | atom | proton affinity (eV) |
| --- | --- | --- |
| OB(O)C[OH+][SiH3] | O | 8.471 |
| OB([OH2+])CO[SiH3] | O | 7.632 |

CC(=O)CC=NCC(F)(F)F:

| ion formed | atom | proton affinity (eV) |
| --- | --- | --- |
| CC(=O)CC=[NH+]CC(F)(F)F | N | 9.510 |

CS(=O)(=O)c1csc(F)n1:

| ion formed | atom | proton affinity (eV) |
| --- | --- | --- |
| CS(=O)(=O)c1csc(F)[nH+]1 | N | 8.619 |
| CS(=O)(=[OH+])c1csc(F)n1 | O | 8.364 |